# Isomers, computed (isolated molecules, 298.15 K, from a machine-learned potential, ±1 kJ/mol)

## C12H21N2PS

| isomer | relative enthalpy (kJ/mol) |
| --- | --- |
| CP(C)[C@H]1CCC[C@@H]1CCCc1cnsn1 | 0.0 |
| CP(C)[C@H]1CCC[C@H]1CCCc1cnsn1 | 8.6 |

## C9H9NS

| isomer | relative enthalpy (kJ/mol) |
| --- | --- |
| C=C/N=C/C=C/c1cccs1 | 0.0 |
| C=C/N=C/C=C\c1cccs1 | 14.9 |
| C=C/N=C\C=C\c1cccs1 | 16.5 |
| C=C/N=C\C=C/c1cccs1 | 30.9 |